## Isomers (calculated, isolated molecules, 298.15 K)

### C11H10OS (±0.02 eV)

isomer: relative enthalpy (eV)
c1coc(-c2ccc(C3CC3)s2)c1: 0.930
C=CCc1ccc(-c2ccco2)s1: 0.687
C=C(C)c1ccc(-c2cccs2)o1: 0.303
c1csc(-c2ccc(C3CC3)o2)c1: 0.817
Cc1ccc(Oc2ccccc2)s1: 0.000

### C7H13NO3 (±0.009 eV)

CN(C)[C@H]1C[C@H](CO)OC1=O: 0.027
CN(C)[C@H]1C[C@@H](CO)OC1=O: 0.000

### C5H10BBrO4 (±0.02 eV)

O=C(O)CCC[C@H](Br)B(O)O: 0.000
C[C@H](CB(O)O)OC(=O)CBr: 0.413
C[C@H](CBr)OC(=O)CB(O)O: 0.138

### C9H16N8O3Si (±0.013 eV)

COc1nnn([Si@](C)(CC(=O)O)C[C@H](C)c2nn[nH]n2)n1: 0.000
COc1nnn([Si@](C)(CC(=O)O)C[C@@H](C)c2nn[nH]n2)n1: 0.018

### C14H13NO2 (±0.012 eV)

N#Cc1ccc([C@H]2CC[C@H]([C@@H]3CO3)C2=O)cc1: 0.050
N#Cc1ccc([C@H]2CC[C@@H]([C@H]3CO3)C2=O)cc1: 0.055
N#Cc1ccc([C@H]2CC[C@H]([C@H]3CO3)C2=O)cc1: 0.055
N#Cc1ccc([C@H]2CC[C@@H]([C@@H]3CO3)C2=O)cc1: 0.000

### C10H13N3O2 (±0.011 eV)

CN(/C=C/N)Cc1ccc([N+](=O)[O-])cc1: 0.104
CN(/C=C\N)Cc1ccc([N+](=O)[O-])cc1: 0.000

### C13H19N7O3S (±0.015 eV)

NN[C@H]1CSCC[C@H]1/C=N/C(=N\O)c1cn[nH]c1C(=O)C/C=N\O: 0.094
NN[C@H]1CSCC[C@H]1/C=N\C(=N/O)c1cn[nH]c1C(=O)C/C=N/O: 0.149
NN[C@H]1CSCC[C@H]1/C=N/C(=N/O)c1cn[nH]c1C(=O)C/C=N\O: 0.000
NN[C@H]1CSCC[C@H]1/C=N/C(=N\O)c1cn[nH]c1C(=O)C/C=N/O: 0.124

### C17H29NO3S (±0.04 eV)

CS(=O)(=O)[C@H]1C[C@H]([C@H](O)[C@H]2C[C@@H]3CC[C@@H]3N2)[C@H]2CCCC[C@@H]21: 0.110
O[C@H](N[C@]12CCC[C@H]1CCO2)[C@]12CCCOCC[C@@H]1SCC2: 0.000